**Calculated reaction enthalpies from bond strengths (isolated molecules, 298.15 K, bond dissociation enthalpies in kJ/mol, from a machine-learned potential, ±2 kJ/mol)**

NCCC(O)(O)C=O + Cl (hydrogen chloride) → O=CC(O)(O)CCl + CN (methylamine); broken C-C in NCCC(O)(O)C=O 366.3, Cl-H in Cl (hydrogen chloride) 431.1; formed C-Cl in O=CC(O)(O)CCl 353.6, C-H in CN (methylamine) 387.8; ΔH 797.4 - 741.4 = 56.0 kJ/mol

C#CCC(O)CSC + S (hydrogen sulfide) → C#CS (mercaptoacetylene) + CSCC(C)O; broken C-C in C#CCC(O)CSC 529.2, S-H in S (hydrogen sulfide) 380.5; formed C-S in C#CS (mercaptoacetylene) 449.8, C-H in CSCC(C)O 429.8; ΔH 909.7 - 879.6 = 30.1 kJ/mol